A relaxed molecule: calculated positions (Å); atoms in the order of the SMILES, hydrogens last

CC(=O)OC=C=CO:

atom x y z
C1 0.428 0.918 -2.717
C2 0.753 1.063 -1.263
O3 1.577 1.798 -0.791
O4 -0.035 0.233 -0.524
C5 0.139 0.281 0.853
C6 -0.546 -0.514 1.630
C7 -1.213 -1.261 2.472
O8 -0.834 -2.490 2.928
H9 -0.604 1.217 -2.886
H10 0.522 -0.124 -3.013
H11 1.098 1.541 -3.298
H12 0.861 1.009 1.190
H13 -2.163 -0.959 2.889
H14 0.014 -2.711 2.532